# Bond dissociation enthalpy by substituent (computed, gas phase, 298.15 K, ±0.018 eV)

substituent	molecule	product	bond dissociation enthalpy (eV)
H	C=CC[SiH3]	[CH2]C=C + [SiH3]	3.129
4-methylphenyl	C=CC[SiH2]c1ccc(C)cc1	[CH2]C=C + Cc1ccc([SiH2])cc1	3.137
4-nitrophenyl	C=CC[SiH2]c1ccc([N+](=O)[O-])cc1	[CH2]C=C + O=[N+]([O-])c1ccc([SiH2])cc1	3.150
4-(trifluoromethyl)phenyl	C=CC[SiH2]c1ccc(C(F)(F)F)cc1	[CH2]C=C + FC(F)(F)c1ccc([SiH2])cc1	3.154
mercapto	C=CC[SiH2]S	[CH2]C=C + [SiH2]S	3.180
methoxycarbonyl	C=CC[SiH2]C(=O)OC	[CH2]C=C + COC(=O)[SiH2]	3.186
methyl	C=CC[SiH2]C	[CH2]C=C + C[SiH2]	3.222
hydroxymethyl	C=CC[SiH2]CO	[CH2]C=C + OC[SiH2]	3.252
allyl	C=CC[SiH2]CC=C	[CH2]C=C + C=CC[SiH2]	3.261

substituent	molecule	product	bond dissociation enthalpy (eV)
methyl	CCC(O)C(N)=O	CCC([O])C(N)=O + [H]	4.578
H	CC(O)C(N)=O	CC([O])C(N)=O + [H]	4.587
isopropenyl	C=C(C)CC(O)C(N)=O	C=C(C)CC([O])C(N)=O + [H]	4.592
ethyl	CCCC(O)C(N)=O	CCCC([O])C(N)=O + [H]	4.598
methoxycarbonyl	COC(=O)CC(O)C(N)=O	COC(=O)CC([O])C(N)=O + [H]	4.695
nitro	NC(=O)C(O)C[N+](=O)[O-]	NC(=O)C([O])C[N+](=O)[O-] + [H]	4.700

substituent	molecule	product	bond dissociation enthalpy (eV)
ethynyl	C#CCC(=S)OCO	C#C[CH2] + OCO[C]=S	3.321
cyano	N#CCC(=S)OCO	[CH2]C#N + OCO[C]=S	3.445
acetyl	CC(=O)CC(=S)OCO	[CH2]C(C)=O + OCO[C]=S	3.608
propargyl	C#CCCC(=S)OCO	C#CC[CH2] + OCO[C]=S	3.932
methoxymethyl	COCCC(=S)OCO	[CH2]COC + OCO[C]=S	3.947
H	CC(=S)OCO	[CH3] + OCO[C]=S	3.955